## Vibrations, calculated (isolated molecules, harmonic)

### [SiH3][C@H]1COOO1, C2H6O3Si

Vibrational wavenumbers, cm⁻¹: 76, 134, 189, 262, 406, 524, 629, 682, 685, 738, 807, 869, 933, 957, 960, 977, 1017, 1036, 1063, 1219, 1300, 1327, 1351, 1518, 2259, 2276, 2285, 3035, 3058, 3117
Zero-point energy: 2.212 eV
Entropy at 298.15 K (vibrations below 60 cm^-1 counted as 60): 342.3 J/(mol K)
Rotational constants (GHz): 6.689, 1.961, 1.666

### C(=N/CCc1ccccc1)/c1ccncc1, C14H14N2

Vibrational wavenumbers, cm⁻¹: 12, 52, 56, 71, 92, 142, 174, 253, 294, 341, 369, 381, 410, 446, 483, 495, 549, 599, 628, 671, 685, 711, 753, 765, 784, 800, 851, 861, 888, 891, 920, 927, 982, 987, 992, 1002, 1004, 1007, 1019, 1027, 1050, 1066, 1092, 1104, 1110, 1172, 1199, 1214, 1225, 1232, 1241, 1255, 1262, 1333, 1352, 1358, 1367, 1378, 1404, 1440, 1484, 1489, 1509, 1527, 1533, 1597, 1631, 1642, 1653, 1697, 3033, 3048, 3091, 3097, 3104, 3165, 3172, 3173, 3174, 3185, 3193, 3194, 3196, 3204
Zero-point energy: 6.758 eV
Entropy at 298.15 K (vibrations below 60 cm^-1 counted as 60): 483.9 J/(mol K)
Rotational constants (GHz): 0.744, 0.517, 0.382